Conformers (calculated, isolated molecules, atoms numbered as in the SMILES, hydrogens last, from a machine-learned potential, ±0.1 kcal/mol):

CN(Cc1ccco1)C(=O)CCO:

conformer: shape, relative energy (kcal/mol)
1: C1-N2-C3-C4 78°; N2-C3-C4-C5 96°; C1-N2-C9-O10 -169°; N2-C9-C11-C12 -179°; C9-C11-C12-O13 -62°; hydrogen bond O13-H···O10 2.06 Å, 0.00
2: C1-N2-C3-C4 77°; N2-C3-C4-C5 95°; C1-N2-C9-O10 -169°; N2-C9-C11-C12 175°; C9-C11-C12-O13 63°; hydrogen bond O13-H···O10 2.06 Å, 0.05
3: C1-N2-C3-C4 -84°; N2-C3-C4-C5 -7°; C1-N2-C9-O10 -3°; N2-C9-C11-C12 -174°; C9-C11-C12-O13 -64°; hydrogen bond O13-H···O10 2.05 Å, 0.27
4: C1-N2-C3-C4 83°; N2-C3-C4-C5 15°; C1-N2-C9-O10 5°; N2-C9-C11-C12 177°; C9-C11-C12-O13 -61°; hydrogen bond O13-H···O10 2.08 Å, 0.42

CN(Cc1ccco1)C(=O)CF:

1: C1-N2-C3-C4 81°; N2-C3-C4-C5 89°; C1-N2-C9-O10 -166°; N2-C9-C11-F12 44°, 0.00
2: C1-N2-C3-C4 -70°; N2-C3-C4-C5 110°; C1-N2-C9-O10 -2°; N2-C9-C11-F12 48°, 0.01
3: C1-N2-C3-C4 64°; N2-C3-C4-C5 -118°; C1-N2-C9-O10 -175°; N2-C9-C11-F12 50°, 0.72
4: C1-N2-C3-C4 70°; N2-C3-C4-C5 87°; C1-N2-C9-O10 5°; N2-C9-C11-F12 47°, 0.84

CN(Cc1ccco1)C(=O)CO:

1: C1-N2-C3-C4 -78°; N2-C3-C4-C5 -95°; C1-N2-C9-O10 169°; N2-C9-C11-O12 -177°; C9-C11-O12-H23 -2°; hydrogen bond O12-H···O10 1.94 Å, 0.00
2: C1-N2-C3-C4 -75°; N2-C3-C4-C5 -92°; C1-N2-C9-O10 170°; N2-C9-C11-O12 -177°; C9-C11-O12-H23 -2°; hydrogen bond O12-H···O10 1.94 Å, 0.01
3: C1-N2-C3-C4 70°; N2-C3-C4-C5 -112°; C1-N2-C9-O10 5°; N2-C9-C11-O12 -178°; C9-C11-O12-H23 -1°; hydrogen bond O12-H···O10 1.93 Å, 0.29
4: C1-N2-C3-C4 81°; N2-C3-C4-C5 112°; C1-N2-C9-O10 4°; N2-C9-C11-O12 -178°; C9-C11-O12-H23 0°; hydrogen bond O12-H···O10 1.93 Å, 0.82

CN(Cc1ccco1)C(=O)CS:

1: C1-N2-C3-C4 -78°; N2-C3-C4-C5 -90°; C1-N2-C9-O10 166°; N2-C9-C11-S12 82°; C9-C11-S12-H23 56°, 0.00
2: C1-N2-C3-C4 78°; N2-C3-C4-C5 -109°; C1-N2-C9-O10 4°; N2-C9-C11-S12 -80°; C9-C11-S12-H23 -53°, 0.06
3: C1-N2-C3-C4 -78°; N2-C3-C4-C5 -96°; C1-N2-C9-O10 173°; N2-C9-C11-S12 -78°; C9-C11-S12-H23 -54°, 0.34
4: C1-N2-C3-C4 -56°; N2-C3-C4-C5 118°; C1-N2-C9-O10 -180°; N2-C9-C11-S12 -84°; C9-C11-S12-H23 -54°, 0.72
5: C1-N2-C3-C4 76°; N2-C3-C4-C5 89°; C1-N2-C9-O10 -166°; N2-C9-C11-S12 174°; C9-C11-S12-H23 7°, 0.77

CN(Cc1ccco1)C(=O)Cc1ccc(Cl)cc1:

1: C1-N2-C3-C4 81°; N2-C3-C4-C5 96°; C1-N2-C9-O10 -169°; N2-C9-C11-C12 -72°; C9-C11-C12-C13 146°, 0.00
2: C1-N2-C3-C4 78°; N2-C3-C4-C5 5°; C1-N2-C9-O10 1°; N2-C9-C11-C12 78°; C9-C11-C12-C13 56°, 0.35
3: C1-N2-C3-C4 59°; N2-C3-C4-C5 89°; C1-N2-C9-O10 2°; N2-C9-C11-C12 81°; C9-C11-C12-C13 -137°, 0.45
4: C1-N2-C3-C4 -86°; N2-C3-C4-C5 -9°; C1-N2-C9-O10 -3°; N2-C9-C11-C12 79°; C9-C11-C12-C13 -138°, 0.89

CN(Cc1ccco1)C(=O)Cc1ccco1:

1: C1-N2-C3-C4 58°; N2-C3-C4-C5 84°; C1-N2-C9-O10 3°; N2-C9-C11-C12 83°; C9-C11-C12-C13 57°, 0.00
2: C1-N2-C3-C4 67°; N2-C3-C4-C5 43°; C1-N2-C9-O10 2°; N2-C9-C11-C12 79°; C9-C11-C12-C13 68°, 0.19
3: C1-N2-C3-C4 -75°; N2-C3-C4-C5 -15°; C1-N2-C9-O10 178°; N2-C9-C11-C12 81°; C9-C11-C12-C13 37°, 0.51
4: C1-N2-C3-C4 78°; N2-C3-C4-C5 91°; C1-N2-C9-O10 -168°; N2-C9-C11-C12 77°; C9-C11-C12-C13 72°, 0.51
5: C1-N2-C3-C4 56°; N2-C3-C4-C5 -119°; C1-N2-C9-O10 -178°; N2-C9-C11-C12 77°; C9-C11-C12-C13 20°, 0.73